**Calculated effects of one substituent (isolated molecules, 298.15 K, ±0.02 eV)**

Bond dissociation enthalpy:

substituent: molecule | product | bond dissociation enthalpy (eV)
- H: CN(C)Cc1ccccc1 | CN(C)Cc1[c]cccc1 + [H] | 4.886
- dimethoxyphosphoryl: COP(=O)(OC)c1cccc(CN(C)C)c1 | COP(=O)(OC)c1cc[c]c(CN(C)C)c1 + [H] | 4.890
- carboxy: CN(C)Cc1cccc(C(=O)O)c1 | CN(C)Cc1[c]ccc(C(=O)O)c1 + [H] | 4.899
- 4-methoxyphenyl: COc1ccc(-c2cccc(CN(C)C)c2)cc1 | COc1ccc(-c2cc[c]c(CN(C)C)c2)cc1 + [H] | 4.900
- nitroamino: CN(C)Cc1cccc(N[N+](=O)[O-])c1 | CN(C)Cc1[c]ccc(N[N+](=O)[O-])c1 + [H] | 4.915
- nitro: CN(C)Cc1cccc([N+](=O)[O-])c1 | CN(C)Cc1[c]ccc([N+](=O)[O-])c1 + [H] | 4.919
- methylsulfonyloxy: CN(C)Cc1cccc(OS(C)(=O)=O)c1 | CN(C)Cc1[c]ccc(OS(C)(=O)=O)c1 + [H] | 4.921
- bromo: CN(C)Cc1cccc(Br)c1 | CN(C)Cc1[c]ccc(Br)c1 + [H] | 4.945

Deprotonation enthalpy:

substituent: molecule | product | deprotonation enthalpy (eV)
- nitro: CCCCCCC[N+](=O)[O-] | CCCCCC[CH-][N+](=O)[O-] | 15.382
- acetyl: CCCCCCCC(C)=O | CCCCCC[CH-]C(C)=O | 15.760
- formyl: CCCCCCCC=O | CCCCCC[CH-]C=O | 15.777
- carboxy: CCCCCCCC(=O)O | CCCCCC[CH-]C(=O)O | 15.968
- methylsulfonyl: CCCCCCCS(C)(=O)=O | CCCCCC[CH-]S(C)(=O)=O | 15.974
- methoxycarbonyl: CCCCCCCC(=O)OC | CCCCCC[CH-]C(=O)OC | 16.113
- carbamoyl: CCCCCCCC(N)=O | CCCCCC[CH-]C(N)=O | 16.115
- cyano: CCCCCCCC#N | CCCCCC[CH-]C#N | 16.217

Proton affinity:

substituent: molecule | product | proton affinity (eV)
- cyano: CC(C)C1CCN(C#N)C(=O)C1 | CC(C)C1CCN(C#N)C(=[OH+])C1 | 8.771
- trifluoromethyl: CC(C)C1CCN(C(F)(F)F)C(=O)C1 | CC(C)C1CCN(C(F)(F)F)C(=[OH+])C1 | 9.039
- nitro: CC(C)C1CCN([N+](=O)[O-])C(=O)C1 | CC(C)C1CCN([N+](=O)[O-])C(=[OH+])C1 | 9.049
- formyl: CC(C)C1CCN(C=O)C(=O)C1 | CC(C)C1CCN(C=O)C(=[OH+])C1 | 9.137
- carboxy: CC(C)C1CCN(C(=O)O)C(=O)C1 | CC(C)C1CCN(C(=O)O)C(=[OH+])C1 | 9.201
- fluoro: CC(C)C1CCN(F)C(=O)C1 | CC(C)C1CCN(F)C(=[OH+])C1 | 9.213
- methylsulfonyl: CC(C)C1CCN(S(C)(=O)=O)C(=O)C1 | CC(C)C1CCN(S(C)(=O)=O)C(=[OH+])C1 | 9.292
- chloro: CC(C)C1CCN(Cl)C(=O)C1 | CC(C)C1CCN(Cl)C(=[OH+])C1 | 9.331
- hydroxy: CC(C)C1CCN(O)C(=O)C1 | CC(C)C1CCN(O)C(=[OH+])C1 | 9.355
- bromo: CC(C)C1CCN(Br)C(=O)C1 | CC(C)C1CCN(Br)C(=[OH+])C1 | 9.387
- ethynyl: C#CN1CCC(C(C)C)CC1=O | C#CN1CCC(C(C)C)CC1=[OH+] | 9.406
- carbamoyl: CC(C)C1CCN(C(N)=O)C(=O)C1 | CC(C)C1CCN(C(N)=O)C(=[OH+])C1 | 9.425
- hydroxymethyl: CC(C)C1CCN(CO)C(=O)C1 | CC(C)C1CCN(CO)C(=[OH+])C1 | 9.438
- acetyl: CC(=O)N1CCC(C(C)C)CC1=O | CC(=O)N1CCC(C(C)C)CC1=[OH+] | 9.471
- acetoxy: CC(=O)ON1CCC(C(C)C)CC1=O | CC(=O)ON1CCC(C(C)C)CC1=[OH+] | 9.478
- vinyl: C=CN1CCC(C(C)C)CC1=O | C=CN1CCC(C(C)C)CC1=[OH+] | 9.491
- mercapto: CC(C)C1CCN(S)C(=O)C1 | CC(C)C1CCN(S)C(=[OH+])C1 | 9.528
- H: CC(C)C1CCNC(=O)C1 | CC(C)C1CCNC(=[OH+])C1 | 9.543
- acetamido: CC(=O)NN1CCC(C(C)C)CC1=O | CC(=O)NN1CCC(C(C)C)CC1=[OH+] | 9.565
- methoxy: CON1CCC(C(C)C)CC1=O | CON1CCC(C(C)C)CC1=[OH+] | 9.661
- methylthio: CSN1CCC(C(C)C)CC1=O | CSN1CCC(C(C)C)CC1=[OH+] | 9.681
- methyl: CC(C)C1CCN(C)C(=O)C1 | CC(C)C1CCN(C)C(=[OH+])C1 | 9.711
- amino: CC(C)C1CCN(N)C(=O)C1 | CC(C)C1CCN(N)C(=[OH+])C1 | 9.724
- methoxycarbonyl: COC(=O)N1CCC(C(C)C)CC1=O | COC(=O)N1CCC(C(C)C)CC1=[OH+] | 9.735
- benzyl: CC(C)C1CCN(Cc2ccccc2)C(=O)C1 | CC(C)C1CCN(Cc2ccccc2)C(=[OH+])C1 | 9.771
- ethyl: CCN1CCC(C(C)C)CC1=O | CCN1CCC(C(C)C)CC1=[OH+] | 9.778
- cyclopropyl: CC(C)C1CCN(C2CC2)C(=O)C1 | CC(C)C1CCN(C2CC2)C(=[OH+])C1 | 9.781
- tert-butyl: CC(C)C1CCN(C(C)(C)C)C(=O)C1 | CC(C)C1CCN(C(C)(C)C)C(=[OH+])C1 | 9.817
- isopropyl: CC(C)C1CCN(C(C)C)C(=O)C1 | CC(C)C1CCN(C(C)C)C(=[OH+])C1 | 9.826
- phenyl: CC(C)C1CCN(c2ccccc2)C(=O)C1 | CC(C)C1CCN(c2ccccc2)C(=[OH+])C1 | 9.868
- aminomethyl: CC(C)C1CCN(CN)C(=O)C1 | CC(C)C1CCN(CN)C(=[OH+])C1 | 9.914
- dimethylamino: CC(C)C1CCN(N(C)C)C(=O)C1 | CC(C)C1CCN(N(C)C)C(=[OH+])C1 | 9.986